**Enthalpies of isomers (computed, gas phase, 298.15 K)**

**C11H16N2O4Si (±0.8 kcal/mol)**

isomer: ΔH relative to the lowest isomer listed (kcal/mol)
- CO[C@]1([Si](C)(C)C)Cc2oc(C(=O)/C=N/O)nc21: 93.9
- C[Si](C)(C)N[C@H](C(=O)O)c1ccc([N+](=O)[O-])cc1: 13.6
- COC(=O)COC(=O)C[Si](C)(C)c1cccnn1: 0.0

**C5H4FNO (±0.4 kcal/mol)**

- N#CCC(=C=O)CF: 3.9
- N#CC(=C=O)CCF: 2.6
- N#C/C=C/C(=O)CF: 0.0

**C17H20N2O3S (±1 kcal/mol)**

- O=S(=O)(c1cncnc1C#CC1CC1)[C@H]1COC[C@H]2CCC[C@@H]21: 68.4
- CC(=O)NCC(=O)c1ccc([C@H](O)C#C[C@]23CC[C@H]2CCN3)s1: 46.0
- C[C@H](c1ccccc1)c1ncc2c(c1OCCS(N)(=O)=O)CC2: 18.9
- O=C(O[C@H]1CC[C@@H]2OCCCC[C@@H]2C1)c1cccc2snnc12: 0.0